# Proton affinities, computed (isolated molecules, 298.15 K, machine-learned potential, ±2 kJ/mol)

## CC(C)CC(N)CC(F)(F)F

ion formed: atom | proton affinity (kJ/mol)
- CC(C)CC([NH3+])CC(F)(F)F: N | 915

## O=CC1CC(=O)N1

- O=CC1CC(=[OH+])N1: O | 834
- O=C1CC(C=[OH+])N1: O | 776